Bonds broken and formed, calculated (isolated molecules, 298.15 K, bond dissociation enthalpies in kJ/mol, ±2 kJ/mol)

C=Cc1cncc(O)c1 + OO → Oc1cncc(O)c1 + C=CO
Broken: C-C in C=Cc1cncc(O)c1 486.2, O-O in OO 209.5
Formed: C-O in Oc1cncc(O)c1 465.4, C-O in C=CO 458.8
ΔH = 695.7 - 924.2 = -228.5 kJ/mol

CP(C)C(O)(O)CCO + ClCl → OCCl + CP(C)C(O)(O)CCl
Broken: C-C in CP(C)C(O)(O)CCO 367.4, Cl-Cl in ClCl 242.0
Formed: C-Cl in OCCl 348.1, C-Cl in CP(C)C(O)(O)CCl 348.8
ΔH = 609.4 - 696.9 = -87.5 kJ/mol

CN(C)c1cscc1S + ClCl → CN(C)c1csc(Cl)c1S + Cl
Broken: C-H in CN(C)c1cscc1S 494.2, Cl-Cl in ClCl 242.0
Formed: C-Cl in CN(C)c1csc(Cl)c1S 413.0, H-Cl in Cl 431.1
ΔH = 736.2 - 844.1 = -107.9 kJ/mol